**Conformers of C=C[C@@H](C[C@@H](C=C)Oc1ccccc1)[Si](C)(C)C, computed (isolated molecules, atoms numbered as in the SMILES, hydrogens last, ±0.1 kcal/mol)**

conformer: shape | energy above the lowest (kcal/mol)
- 1: C1-C2-C3-C4 126°; C2-C3-C4-C5 -60°; C3-C4-C5-C6 179°; C4-C5-C6-C7 -105°; C4-C5-O8-C9 158° | 0.00
- 2: C1-C2-C3-C4 -23°; C2-C3-C4-C5 -65°; C3-C4-C5-C6 177°; C4-C5-C6-C7 -123°; C4-C5-O8-C9 150° | 1.38
- 3: C1-C2-C3-C4 120°; C2-C3-C4-C5 -176°; C3-C4-C5-C6 160°; C4-C5-C6-C7 -108°; C4-C5-O8-C9 169° | 2.53
- 4: C1-C2-C3-C4 127°; C2-C3-C4-C5 -72°; C3-C4-C5-C6 179°; C4-C5-C6-C7 -15°; C4-C5-O8-C9 -51° | 2.62
- 5: C1-C2-C3-C4 -31°; C2-C3-C4-C5 -89°; C3-C4-C5-C6 60°; C4-C5-C6-C7 -113°; C4-C5-O8-C9 159° | 2.94